# Bonds broken and formed, computed (gas phase, 298.15 K, bond dissociation enthalpies in kcal/mol, from a machine-learned potential, ±0.4 kcal/mol)

PCc1cccs1 + CCl → C + PCc1sccc1Cl; broken H-C in PCc1cccs1 115.4, C-Cl in CCl 83.6; formed H-C in C 104.7, C-Cl in PCc1sccc1Cl 99.4; ΔH 199.0 - 204.1 = -5.1 kcal/mol

[SiH3]CCCl + OO → OC[SiH3] + OCCl; broken C-C in [SiH3]CCCl 85.7, O-O in OO 50.1; formed C-O in OC[SiH3] 86.5, C-O in OCCl 94.6; ΔH 135.8 - 181.1 = -45.3 kcal/mol